# Computed acidities (gas phase, 298.15 K, ±0.5 kcal/mol)

## NCCN(C=O)CN

ion formed: atom; deprotonation enthalpy (kcal/mol)
[NH-]CN(C=O)CCN: N; 375.4
[NH-]CCN(C=O)CN: N; 377.2

## OCCC(CCCl)C1CC1

[O-]CCC(CCCl)C1CC1: O; 368.2

## Nc1ccc(CP)cc1

[NH-]c1ccc(CP)cc1: N; 364.8

## C=CC([SiH3])NC=CCl

C=CC([SiH3])[N-]C=CCl: N; 357.5

## C#CCS(=O)(=O)NCN

C#CCS(=O)(=O)[N-]CN: N; 339.8
C#C[CH-]S(=O)(=O)NCN: C; 346.5
[C-]#CCS(=O)(=O)NCN: C; 356.5